Bonds broken and formed, computed (isolated molecules, 298.15 K, bond dissociation enthalpies in kJ/mol, ±2 kJ/mol):

O=Cc1cccc(C=CCC(F)(F)F)c1 + hydrogen sulfide (S) → O=Cc1cccc(C=CCS)c1 + fluoroform (FC(F)F); broken C-C in O=Cc1cccc(C=CCC(F)(F)F)c1 342, S-H in hydrogen sulfide (S) 380; formed C-S in O=Cc1cccc(C=CCS)c1 235, C-H in fluoroform (FC(F)F) 446; ΔH 722 - 681 = 41 kJ/mol

CC(CO)c1ccncc1 + hydrogen chloride (Cl) → CC(CCl)c1ccncc1 + water (O); broken C-O in CC(CO)c1ccncc1 398, Cl-H in hydrogen chloride (Cl) 431; formed C-Cl in CC(CCl)c1ccncc1 355, O-H in water (O) 496; ΔH 829 - 851 = -22 kJ/mol